Geometry and vibrations, computed (isolated molecules, Å, at the energy minimum):

**O=[N+]([O-])[C@@H]1CCC[C@@H](Cc2ccccc2)O1, C12H15NO3**

31
O=[N+]([O-])[C@@H]1CCC[C@@H](Cc2ccccc2)O1
O 0.112 -0.729 -3.397
N -0.919 -0.104 -3.558
O -1.245 0.480 -4.580
C -1.942 -0.033 -2.400
C -2.173 1.429 -2.057
C -1.012 1.985 -1.247
C -0.764 1.082 -0.046
C -0.490 -0.334 -0.510
C -0.390 -1.344 0.622
C 0.783 -1.067 1.521
C 0.609 -0.475 2.771
C 1.702 -0.191 3.583
C 2.988 -0.495 3.152
C 3.173 -1.087 1.907
C 2.078 -1.370 1.099
O -1.555 -0.826 -1.351
H -2.826 -0.486 -2.843
H -2.348 1.984 -2.975
H -3.087 1.464 -1.461
H -1.234 3.004 -0.931
H -0.112 2.032 -1.867
H -1.641 1.083 0.608
H 0.087 1.429 0.540
H 0.434 -0.352 -1.093
H -0.300 -2.335 0.176
H -1.321 -1.322 1.191
H -0.391 -0.239 3.112
H 1.549 0.264 4.552
H 3.839 -0.278 3.782
H 4.170 -1.333 1.567
H 2.227 -1.837 0.134

Frequencies (harmonic, cm-1): 29, 33, 44, 67, 96, 146, 204, 227, 267, 313, 349, 357, 404, 411, 450, 472, 513, 526, 588, 604, 629, 647, 712, 760, 790, 814, 835, 854, 861, 887, 894, 919, 933, 961, 988, 989, 1006, 1019, 1050, 1061, 1079, 1089, 1118, 1144, 1165, 1174, 1199, 1205, 1231, 1251, 1254, 1295, 1322, 1331, 1335, 1353, 1362, 1376, 1379, 1392, 1401, 1405, 1429, 1481, 1488, 1491, 1497, 1506, 1534, 1614, 1632, 1655, 3024, 3034, 3046, 3058, 3059, 3097, 3099, 3103, 3118, 3131, 3169, 3170, 3186, 3196, 3208
Zero-point energy: 679 kJ/mol
Entropy at 298.15 K (vibrations below 60 cm^-1 counted as 60): 492.3 J/(mol K)
Rotational constants (GHz): 1.271, 0.265, 0.247

**O=[N+]([O-])[C@@H]1CCC[C@H](Cc2ccccc2)O1, C12H15NO3**

31
O=[N+]([O-])[C@@H]1CCC[C@H](Cc2ccccc2)O1
O 3.976 -0.383 2.335
N 3.009 -0.694 1.653
O 2.577 -1.817 1.496
C 2.287 0.466 1.012
C 1.433 1.147 2.065
C 0.647 2.263 1.387
C -0.125 1.699 0.199
C 0.810 0.958 -0.741
C 0.107 0.246 -1.890
C -0.990 -0.690 -1.456
C -2.326 -0.363 -1.684
C -3.351 -1.208 -1.271
C -3.048 -2.397 -0.618
C -1.718 -2.734 -0.387
C -0.696 -1.890 -0.804
O 1.543 -0.051 -0.033
H 3.087 1.124 0.661
H 0.749 0.401 2.476
H 2.070 1.521 2.864
H 1.338 3.039 1.047
H -0.030 2.730 2.101
H -0.627 2.495 -0.353
H -0.891 1.005 0.550
H 1.535 1.669 -1.162
H 0.868 -0.300 -2.451
H -0.304 1.009 -2.553
H -2.567 0.562 -2.195
H -4.381 -0.939 -1.461
H -3.840 -3.059 -0.297
H -1.474 -3.658 0.119
H 0.335 -2.152 -0.610

Frequencies (harmonic, cm-1): 28, 39, 48, 61, 125, 144, 162, 238, 264, 278, 333, 363, 391, 412, 438, 479, 500, 522, 565, 628, 666, 687, 714, 763, 775, 798, 853, 862, 868, 897, 916, 933, 943, 966, 990, 1002, 1008, 1018, 1049, 1058, 1076, 1084, 1113, 1149, 1172, 1174, 1200, 1204, 1228, 1242, 1254, 1293, 1318, 1325, 1336, 1347, 1365, 1375, 1383, 1385, 1405, 1418, 1420, 1478, 1481, 1488, 1491, 1504, 1534, 1623, 1631, 1654, 2971, 3030, 3037, 3044, 3048, 3055, 3093, 3096, 3100, 3122, 3166, 3182, 3192, 3202, 3209
Zero-point energy: 679 kJ/mol
Entropy at 298.15 K (vibrations below 60 cm^-1 counted as 60): 493.1 J/(mol K)
Rotational constants (GHz): 0.946, 0.336, 0.287

**O=[N+]([O-])[C@@H]1CCC[C@@H](F)O1, C5H8FNO3**

18
O=[N+]([O-])[C@@H]1CCC[C@@H](F)O1
O 2.393 1.830 -0.729
N 2.096 1.332 0.337
O 2.822 1.234 1.316
C 0.742 0.691 0.489
C 0.879 -0.786 0.176
C -0.509 -1.416 0.190
C -1.419 -0.651 -0.762
C -1.394 0.827 -0.448
F -2.012 1.025 0.779
O -0.112 1.359 -0.394
H 0.463 0.870 1.525
H 1.329 -0.882 -0.814
H 1.542 -1.243 0.908
H -0.920 -1.383 1.200
H -0.447 -2.463 -0.102
H -1.078 -0.774 -1.791
H -2.449 -1.000 -0.703
H -1.927 1.430 -1.178

Frequencies (harmonic, cm-1): 34, 91, 148, 204, 247, 311, 360, 430, 452, 523, 571, 685, 720, 779, 839, 883, 907, 936, 952, 997, 1045, 1075, 1124, 1140, 1179, 1217, 1257, 1293, 1326, 1367, 1371, 1389, 1398, 1400, 1417, 1428, 1481, 1493, 1507, 1631, 3054, 3059, 3061, 3106, 3110, 3119, 3127, 3132
Zero-point energy: 373 kJ/mol
Entropy at 298.15 K (vibrations below 60 cm^-1 counted as 60): 387.0 J/(mol K)
Rotational constants (GHz): 2.496, 0.952, 0.849